## Bond lengths and angles of NC(=O)[C@@H](C=O)/C=C\CCO (calculated, isolated molecules, atoms numbered as in the SMILES, hydrogens last)

bond	length (Å)
N1-C2	1.341
C2=O3	1.224
C2-C4	1.528
C4-C5	1.511
C5=O6	1.210
C4-C7	1.512
C7=C8	1.335
C8-C9	1.500
C9-C10	1.533
C10-O11	1.408
N1-H12	1.004
N1-H13	1.007
C4-H14	1.092
C5-H15	1.102
C7-H16	1.084
C8-H17	1.084
C9-H18	1.091
C9-H19	1.091
C10-H20	1.094
C10-H21	1.089
O11-H22	0.971

angle	value (degrees)
N1-C2-O3	123.1
N1-C2-C4	117.7
O3-C2-C4	119.2
C2-C4-C5	119.2
C2-C4-C7	107.8
C5-C4-C7	107.3
C4-C5-O6	126.9
C4-C7-C8	125.6
C7-C8-C9	127.4
C8-C9-C10	113.3
C9-C10-O11	112.6